# Effects of one substituent (computed, gas phase, 298.15 K, ±2 kJ/mol)

## Addition of hydrogen cyanide to the carbonyl group with C#N

| substituent | molecule | product | reaction enthalpy (kJ/mol) |
| --- | --- | --- | --- |
| oxiranyl | O=C(O)CCC(=O)CC1CO1 | N#CC(O)(CCC(=O)O)CC1CO1 | -51 |
| bromo | O=C(O)CCC(=O)CBr | N#CC(O)(CBr)CCC(=O)O | -49 |
| H | CC(=O)CCC(=O)O | CC(O)(C#N)CCC(=O)O | -46 |
| hydroxy | O=C(O)CCC(=O)CO | N#CC(O)(CO)CCC(=O)O | -46 |
| carboxymethyl | O=C(O)CCC(=O)CCC(=O)O | N#CC(O)(CCC(=O)O)CCC(=O)O | -42 |
| benzyl | O=C(O)CCC(=O)CCc1ccccc1 | N#CC(O)(CCC(=O)O)CCc1ccccc1 | -40 |
| trimethylsilyl | C[Si](C)(C)CC(=O)CCC(=O)O | C[Si](C)(C)CC(O)(C#N)CCC(=O)O | -25 |

## Proton affinity

| substituent | molecule | product | proton affinity (kJ/mol) |
| --- | --- | --- | --- |
| cyano | N#CCC(O)CCO | N#CCC([OH2+])CCO | 830 |
| trifluoromethyl | OCCC(O)CC(F)(F)F | OCCC([OH2+])CC(F)(F)F | 846 |
| methyl | CCC(O)CCO | CCC([OH2+])CCO | 873 |
| hydroxy | OCCC(O)CO | OCCC([OH2+])CO | 880 |
| vinyl | C=CCC(O)CCO | C=CCC([OH2+])CCO | 883 |
| tert-butyl | CC(C)(C)CC(O)CCO | CC(C)(C)CC([OH2+])CCO | 883 |
| cyclopropyl | OCCC(O)CC1CC1 | OCCC([OH2+])CC1CC1 | 889 |
| carboxy | O=C(O)CC(O)CCO | O=C(O)CC([OH2+])CCO | 893 |
| methoxycarbonyl | COC(=O)CC(O)CCO | COC(=O)CC([OH2+])CCO | 899 |
| benzyl | OCCC(O)CCc1ccccc1 | OCCC([OH2+])CCc1ccccc1 | 901 |
| acetyl | CC(=O)CC(O)CCO | CC(=O)CC([OH2+])CCO | 902 |
| acetoxy | CC(=O)OCC(O)CCO | CC(=O)OCC([OH2+])CCO | 911 |

| substituent | molecule | product | proton affinity (kJ/mol) |
| --- | --- | --- | --- |
| fluoro | NC(=O)c1cccc(C(=O)CF)c1 | NC(=O)c1cccc(C(=[OH+])CF)c1 | 823 |
| nitro | NC(=O)c1cccc(C(=O)C[N+](=O)[O-])c1 | NC(=O)c1cccc(C(=[OH+])C[N+](=O)[O-])c1 | 834 |
| hydroxymethyl | NC(=O)c1cccc(C(=O)CCO)c1 | NC(=O)c1cccc(C(=[OH+])CCO)c1 | 853 |
| methyl | CCC(=O)c1cccc(C(N)=O)c1 | CCC(=[OH+])c1cccc(C(N)=O)c1 | 856 |
| ethyl | CCCC(=O)c1cccc(C(N)=O)c1 | CCCC(=[OH+])c1cccc(C(N)=O)c1 | 863 |
| tert-butyl | CC(C)(C)CC(=O)c1cccc(C(N)=O)c1 | CC(C)(C)CC(=[OH+])c1cccc(C(N)=O)c1 | 866 |
| acetoxy | CC(=O)OCC(=O)c1cccc(C(N)=O)c1 | CC(=O)OCC(=[OH+])c1cccc(C(N)=O)c1 | 867 |
| mercapto | NC(=O)c1cccc(C(=O)CS)c1 | NC(=O)c1cccc(C(=[OH+])CS)c1 | 869 |
| isopropyl | CC(C)CC(=O)c1cccc(C(N)=O)c1 | CC(C)CC(=[OH+])c1cccc(C(N)=O)c1 | 869 |
| cyclopropyl | NC(=O)c1cccc(C(=O)CC2CC2)c1 | NC(=O)c1cccc(C(=[OH+])CC2CC2)c1 | 874 |
| vinyl | C=CCC(=O)c1cccc(C(N)=O)c1 | C=CCC(=[OH+])c1cccc(C(N)=O)c1 | 875 |
| amino | NCC(=O)c1cccc(C(N)=O)c1 | NCC(=[OH+])c1cccc(C(N)=O)c1 | 907 |